Heats of reaction, computed (gas phase, 298.15 K, ±3 kJ/mol)

reaction	reaction enthalpy (kJ/mol)	ΔG (kJ/mol)	log10 K
NCc1ncnn1B(O)OC=O + chlorine (ClCl) → NC(Cl)c1ncnn1B(O)OC=O + hydrogen chloride (Cl)	-132	-131	23.0
NC1CCN(F)C(=O)C1 + chlorine (ClCl) → NC1CCN(F)C(=O)C1Cl + hydrogen chloride (Cl)	-108	-106	18.5
O=C(O)Cc1cc[nH]c(=O)c1 + methylamine (CN) → CNC(=O)Cc1cc[nH]c(=O)c1 + water (O)	-33	-31	5.3
C=CC(Br)OC=CP(C)C + hydrogen chloride (Cl) → CC(Cl)C(Br)OC=CP(C)C	-73	-27	4.8
CN(CC(C)(C)C)C(=O)CCF + water (O) → CNCC(C)(C)C + O=C(O)CCF	28	18	-3.1
CCCC=CCCN + 1,3-butadiene (C=CC=C) → CCCC1CC=CCC1CCN	-153	-86	15.1
CC(C)(C)c1cc(C#N)[nH]n1 + methane (C) → ethane (CC) + CC(C)c1cc(C#N)[nH]n1	21	14	-2.4
CN(C)c1nc[nH]c1NC(=O)C1(OC(F)(F)F)OCCCO1 + nitric acid (O[N+](=O)[O-]) → CN(C)c1nc([N+](=O)[O-])[nH]c1NC(=O)C1(OC(F)(F)F)OCCCO1 + water (O)	-109	-103	18.0
COC(=O)c1ccc(CC(C)=O)cc1 + hydrogen cyanide (C#N) → COC(=O)c1ccc(CC(C)(O)C#N)cc1	-51	0	0.0
NC(=O)c1ncc(C=O)cn1 + chlorine (ClCl) → NC(=O)c1ncc(C=O)c(Cl)n1 + hydrogen chloride (Cl)	-122	-120	21.0
COP(=O)(CC(=O)NC[N+](=O)[O-])OC + chlorine (ClCl) → COP(=O)(CC(=O)NC[N+](=O)[O-])OCCl + hydrogen chloride (Cl)	-108	-102	17.9
CCC(O)(Cc1ccc(N)cc1)OC + nitric acid (O[N+](=O)[O-]) → CCC(O)(Cc1ccc(N)c([N+](=O)[O-])c1)OC + water (O)	-131	-124	21.7